**Calculated electron affinities of radicals (gas phase, 298.15 K, ±2 kJ/mol)**

radical	anion	electron affinity (kJ/mol)
[CH2]S(=O)(=O)N1CCC(C)CC1	[CH2-]S(=O)(=O)N1CCC(C)CC1	212.4